Reaction energies, computed (gas phase, 298.15 K, ±0.8 kcal/mol)

reaction                                                                                                         type                                             heat of reaction (kcal/mol)  ΔG (kcal/mol)
COc1ccc(CSSCCCl)cc1 + ClCl (chlorine) → COc1ccc(CSSCCCl)c(Cl)c1 + Cl (hydrogen chloride)                         chlorination of the aromatic ring                -29.5                        -28.7
COc1ccc(CSSCCCl)cc1 + O (water) → COc1ccc(CSSCCO)cc1 + Cl (hydrogen chloride)                                    exchange of chlorine for hydroxyl                6.5                          7.2
COc1ccc(CSSC[Si](C)(C)C)cc1 + ClCl (chlorine) → COc1ccc(CSSC[Si](C)(C)C)cc1Cl + Cl (hydrogen chloride)           chlorination of the aromatic ring                -27.8                        -27.1
COc1ccc(CSSC[Si](C)(C)C)cc1 + O[N+](=O)[O-] (nitric acid) → COc1ccc(CSSC[Si](C)(C)C)cc1[N+](=O)[O-] + O (water)  nitration of the aromatic ring with nitric acid  -24.8                        -23.3
CP(C)CSSCC#N + C (methane) → CC#N (acetonitrile) + CSSCP(C)C                                                     exchange of groups with methane                  -0.1                         -1.8
CP(C)CSSCC#N + ClCl (chlorine) → CP(C)CSSC(Cl)C#N + Cl (hydrogen chloride)                                       chlorination of a saturated carbon               -22.0                        -21.2